# Conformers, computed (gas phase, atoms numbered as in the SMILES, hydrogens last, ±0.004 eV)

## C#C/C(=C/B(O)O)c1nc(C#C)ns1

conformer: shape, relative energy (eV)
1: C3-C4-B5-O6 0°; C4-B5-O6-H17 0°; C4-B5-O7-H18 180°; C2-C3-C8-N9 -180°; hydrogen bond O6-H···N9 1.78 Å, 0.000
2: C3-C4-B5-O6 -94°; C4-B5-O6-H17 12°; C4-B5-O7-H18 178°; C2-C3-C8-N9 -177°, 0.240
3: C3-C4-B5-O6 -94°; C4-B5-O6-H17 11°; C4-B5-O7-H18 -10°; C2-C3-C8-N9 180°, 0.321
4: C3-C4-B5-O6 -93°; C4-B5-O6-H17 180°; C4-B5-O7-H18 -180°; C2-C3-C8-N9 180°, 0.349

## C#C/C(=C\B(O)O)c1nc(C#C)ns1

1: C3-C4-B5-O6 2°; C4-B5-O6-H17 -180°; C4-B5-O7-H18 -180°; C2-C3-C8-N9 -179°, 0.000
2: C3-C4-B5-O6 176°; C4-B5-O6-H17 180°; C4-B5-O7-H18 180°; C2-C3-C8-N9 -2°, 0.119